# Geometry and vibrations of NC(=O)ONc1cn[nH]c1B(O)O, C4H7BN4O4, calculated (gas phase, Å, at the energy minimum)

Harmonic vibrations (cm^-1): 37, 59, 94, 110, 145, 150, 170, 196, 246, 334, 348, 393, 476, 514, 535, 551, 600, 616, 633, 658, 710, 736, 767, 781, 787, 860, 872, 933, 955, 1029, 1072, 1105, 1120, 1134, 1174, 1227, 1279, 1351, 1379, 1394, 1458, 1460, 1486, 1514, 1619, 1622, 1813, 3250, 3528, 3592, 3633, 3664, 3770, 3859
Zero-point energy: 381.6 kJ/mol
Entropy at 298.15 K (vibrations below 60 cm^-1 counted as 60): 461.5 J/(mol K)
Rotational constants (GHz): 1.128, 0.627, 0.441

20
NC(=O)ONc1cn[nH]c1B(O)O
N -2.260 -2.768 -0.030
C -1.379 -1.888 0.496
O -0.290 -2.178 0.928
O -1.902 -0.639 0.425
N -1.006 0.347 1.010
C -0.387 1.085 -0.032
C -0.938 2.023 -0.926
N 0.001 2.532 -1.716
N 1.130 1.924 -1.322
C 0.971 1.037 -0.314
B 2.179 0.267 0.313
O 2.066 -0.794 1.127
O 3.410 0.755 -0.033
H -3.194 -2.479 -0.245
H -2.043 -3.741 0.055
H -1.677 0.932 1.492
H -1.962 2.342 -1.029
H 2.001 2.166 -1.759
H 1.165 -1.153 1.208
H 4.114 0.230 0.353